Electron affinities of radicals (calculated, gas phase, 298.15 K, from a machine-learned potential, ±2 kJ/mol)

{"radical": "[CH2]C(=O)Nc1ccc2nc(C)[nH]c2c1", "anion": "[CH2-]C(=O)Nc1ccc2nc(C)[nH]c2c1", "electron_affinity_kj_per_mol": 183.6}
{"radical": "[CH2]C(=O)Nc1ccc2nc(Cl)[nH]c2c1", "anion": "[CH2-]C(=O)Nc1ccc2nc(Cl)[nH]c2c1", "electron_affinity_kj_per_mol": 191.8}
{"radical": "[CH2]C(=O)Nc1ccc2nc(C(F)(F)F)[nH]c2c1", "anion": "[CH2-]C(=O)Nc1ccc2nc(C(F)(F)F)[nH]c2c1", "electron_affinity_kj_per_mol": 211.5}
{"radical": "[CH2]C(=O)Nc1ccc2nc(C=O)[nH]c2c1", "anion": "[CH2-]C(=O)Nc1ccc2nc(C=O)[nH]c2c1", "electron_affinity_kj_per_mol": 217.3}
{"radical": "CC(=O)[N]c1ccc2nc(C)[nH]c2c1", "anion": "CC(=O)[N-]c1ccc2nc(C)[nH]c2c1", "electron_affinity_kj_per_mol": 248.3}
{"radical": "CC(=O)[N]c1ccc2nc(Cl)[nH]c2c1", "anion": "CC(=O)[N-]c1ccc2nc(Cl)[nH]c2c1", "electron_affinity_kj_per_mol": 271.3}
{"radical": "CC(=O)[N]c1ccc2nc(C(F)(F)F)[nH]c2c1", "anion": "CC(=O)[N-]c1ccc2nc(C(F)(F)F)[nH]c2c1", "electron_affinity_kj_per_mol": 287.8}
{"radical": "CC(=O)[N]c1ccc2nc(C=O)[nH]c2c1", "anion": "CC(=O)[N-]c1ccc2nc(C=O)[nH]c2c1", "electron_affinity_kj_per_mol": 293.0}
{"radical": "CC(=O)Nc1ccc2c(c1)[N]C(C)=N2", "anion": "CC(=O)Nc1ccc2nc(C)[n-]c2c1", "electron_affinity_kj_per_mol": 304.5}
{"radical": "CC(=O)Nc1ccc2c(c1)[N]C(Cl)=N2", "anion": "CC(=O)Nc1ccc2nc(Cl)[n-]c2c1", "electron_affinity_kj_per_mol": 339.3}
{"radical": "CC(=O)Nc1ccc2c(c1)[N]C(C=O)=N2", "anion": "CC(=O)Nc1ccc2nc(C=O)[n-]c2c1", "electron_affinity_kj_per_mol": 340.5}
{"radical": "CC(=O)Nc1ccc2c(c1)[N]C(C(F)(F)F)=N2", "anion": "CC(=O)Nc1ccc2nc(C(F)(F)F)[n-]c2c1", "electron_affinity_kj_per_mol": 359.8}